Relaxed molecules, computed positions (Å). Atoms in the order of the SMILES, hydrogens last

# C#C[C@H]1C(=O)N[C@H]1C(=O)OC

atom  x (Å)   y (Å)   z (Å)
C1    -0.878  1.461   2.044
C2    0.062   0.805   1.674
C3    1.169   -0.012  1.226
C4    1.137   -1.506  1.666
O5    1.068   -2.081  2.711
N6    1.227   -1.922  0.362
C7    1.102   -0.600  -0.225
C8    -0.207  -0.359  -0.934
O9    -1.115  -1.145  -0.981
O10   -0.209  0.850   -1.500
C11   -1.447  1.208   -2.130
H12   -1.700  2.040   2.386
H13   2.127   0.457   1.442
H14   0.954   -2.808  -0.032
H15   1.931   -0.302  -0.863
H16   -2.251  1.188   -1.401
H17   -1.298  2.211   -2.513
H18   -1.672  0.515   -2.935

# CC(=O)N/C=C(\C)CC(=O)O

C5=C6 E: N4 and C8 on opposite sides

atom  x (Å)   y (Å)   z (Å)
C1    0.452   -3.667  1.493
C2    0.277   -2.780  0.287
O3    0.375   -3.200  -0.849
N4    0.009   -1.464  0.564
C5    -0.107  -0.504  -0.442
C6    -0.449  0.773   -0.240
C7    -0.788  1.347   1.104
C8    -0.483  1.708   -1.408
C9    0.560   2.796   -1.332
O10   1.395   2.926   -0.478
O11   0.448   3.647   -2.375
H12   0.237   -3.162  2.432
H13   1.478   -4.028  1.508
H14   -0.203  -4.528  1.388
H15   -0.033  -1.177  1.523
H16   0.117   -0.896  -1.423
H17   -1.627  2.038   1.019
H18   -1.078  0.581   1.823
H19   0.055   1.906   1.510
H20   -1.453  2.204   -1.494
H21   -0.327  1.175   -2.347
H22   1.146   4.305   -2.263